Geometry, calculated (isolated molecules, Å, at the energy minimum):

22
C7H13FO
H 1.5162 -0.2023 -0.0389
C -0.6894 -0.8299 -1.5382
H -2.7610 -0.0290 -1.4997
H -1.4988 0.6828 0.5516
H 2.0810 -1.6893 2.4544
H -1.9532 0.0799 -3.1271
C 0.4464 1.5033 0.7048
H -0.8475 -1.3921 -0.6290
H 0.0108 1.1922 -2.0804
C -0.6608 0.6683 -1.4142
H 2.1777 0.4941 1.4551
C -1.8364 -0.0071 -2.0581
H 1.3572 -2.3721 0.9813
H 0.2384 1.9759 1.6656
O 0.4656 -0.6427 1.6890
H -1.3217 2.2798 -0.1664
C -0.8431 1.3039 -0.0622
H 0.4904 -2.4793 2.5312
C 1.2522 0.2418 0.9263
H -0.0359 -1.2967 -2.2598
C 1.1401 -1.8576 1.9224
F 1.2717 2.3761 -0.0077
SMILES: COC[C@@H](F)CC1CC1

22
C6H8N4O4
C -0.2613 -0.6177 -0.2676
N 0.0306 -2.7051 2.5838
H -1.0505 2.3669 2.3120
N 2.2727 0.7776 -2.5042
C -0.4518 0.7642 0.3400
H 1.8907 -0.4356 -0.2869
C 1.0781 0.2117 -2.1933
O -1.0003 -3.3364 1.8970
O 0.3254 1.6726 0.2109
H 2.9701 0.8769 -1.7909
C -0.4013 -1.6635 0.7795
H 2.2674 1.4571 -3.2445
C 1.0856 -0.6929 -0.9733
C -1.8540 2.1085 1.6281
H -1.0557 -0.7616 -1.0006
H 1.2520 -1.7111 -1.3279
H -1.9364 2.8732 0.8610
O 0.0824 0.3457 -2.8764
N -1.2476 -2.6465 0.7557
O -1.5938 0.8326 1.0244
H -2.7908 1.9908 2.1588
N 0.3885 -1.7074 1.9145
SMILES: COC(=O)[C@@H](CC(N)=O)c1nnon1